# Calculated conformers of CC#C[C@@H]1C=C[C@@H](CCO)C=C1 (gas phase, atoms numbered as in the SMILES, hydrogens last, ±0.4 kJ/mol)

conformer,shape,energy above the lowest (kJ/mol)
1,C6-C7-C8-C9 65°; C7-C8-C9-O10 -72°; C8-C9-O10-H24 61°,0.0
2,C6-C7-C8-C9 -174°; C7-C8-C9-O10 57°; C8-C9-O10-H24 179°,3.8
3,C6-C7-C8-C9 61°; C7-C8-C9-O10 -179°; C8-C9-O10-H24 -63°,5.5
4,C6-C7-C8-C9 -62°; C7-C8-C9-O10 -62°; C8-C9-O10-H24 70°,6.4
5,C6-C7-C8-C9 -171°; C7-C8-C9-O10 174°; C8-C9-O10-H24 175°,7.3